## Reaction thermochemistry, computed (isolated molecules, 298.15 K, from a machine-learned potential, ±0.6 kcal/mol)

reaction,reaction enthalpy (kcal/mol),ΔG (kcal/mol)
CP(C)CCCO + C → CCCP(C)C + CO,6.8,4.0
CP(C)CCCO + C → CCO + CCP(C)C,3.9,1.1
CP(C)CCCO + ClCl → CP(C)C(Cl)CCO + Cl,-30.2,-29.5
CP(C)CCCO → CP(C)CCC=O + [H][H],17.4,8.0
O=C(O)CCB(O)O + CO → COC(=O)CCB(O)O + O,-6.6,-4.8
O=C(O)CCB(O)O → CCB(O)O + O=C=O,-4.7,-15.5
O=C(O)CCB(O)O + ClCl → O=C(O)CC(Cl)B(O)O + Cl,-30.1,-29.1
O=C(O)CCB(O)O + C → CB(O)O + CCC(=O)O,1.9,-1.2
OCCn1cnc(O)c1 + C → CCn1cnc(O)c1 + CO,6.3,4.1
OCCn1cnc(O)c1 + ClCl → OCC(Cl)n1cnc(O)c1 + Cl,-29.1,-28.4
OCCn1cnc(O)c1 → O=CCn1cnc(O)c1 + [H][H],20.9,11.8
C1CCSCSC1 + ClCl → ClC1CCCSCS1 + Cl,-28.9,-28.0
C1CCSCSC1 + ClCl → ClC1CCSCSC1 + Cl,-31.7,-30.9
C1CCSCSC1 + OO → O=S1CCCCSC1 + O,-52.7,-51.3